**Enthalpies of homolysis, calculated (gas phase, 298.15 K, some bonds left out, ±2 kJ/mol)**

NNCc1c(C=NO)cc(C(N)=O)nc1N:

bond: radicals formed; enthalpy of homolysis (kJ/mol)
N-N: [NH2] (amino radical) + [NH]Cc1c(C=NO)cc(C(N)=O)nc1N; 279
C-N: [NH]N + [CH2]c1c(C=NO)cc(C(N)=O)nc1N; 232
C-C: [CH2]NN + NC(=O)c1cc(C=NO)[c]c(N)n1; 416
C-C: NNCc1[c]cc(C(N)=O)nc1N + [CH]=NO; 459
N-O: [N]=Cc1cc(C(N)=O)nc(N)c1CNN + [OH] (hydroxyl radical); 259
C-C: NNCc1c(C=NO)c[c]nc1N + N[C]=O; 420
C-N: NNCc1c(C=NO)cc([C]=O)nc1N + [NH2] (amino radical); 437
C-N: NNCc1[c]nc(C(N)=O)cc1C=NO + [NH2] (amino radical); 454
N-H: [NH]NCc1c(C=NO)cc(C(N)=O)nc1N + [H] (hydrogen atom); 332
N-H: N[N]Cc1c(C=NO)cc(C(N)=O)nc1N + [H] (hydrogen atom); 343
C-H: NN[CH]c1c(C=NO)cc(C(N)=O)nc1N + [H] (hydrogen atom); 347
C-H: NNCc1c([C]=NO)cc(C(N)=O)nc1N + [H] (hydrogen atom); 432
O-H: NNCc1c(C=N[O])cc(C(N)=O)nc1N + [H] (hydrogen atom); 357
C-H: NNCc1c(C=NO)[c]c(C(N)=O)nc1N + [H] (hydrogen atom); 488
N-H: [NH]C(=O)c1cc(C=NO)c(CNN)c(N)n1 + [H] (hydrogen atom); 485
N-H: [NH]c1nc(C(N)=O)cc(C=NO)c1CNN + [H] (hydrogen atom); 417

COC(C)=NCNC(C)=O:

C-O: [CH3] (methyl radical) + CC(=O)NCN=C(C)[O]; 308
C-O: C[O] (methoxy radical) + C[C]=NCNC(C)=O; 414
C-C: CO[C]=NCNC(C)=O + [CH3] (methyl radical); 406
C-N: COC(C)=[N] + [CH2]NC(C)=O; 319
C-N: [CH2]N=C(C)OC + CC([NH])=O; 365
C-N: COC(C)=NC[NH] + C[C]=O (acetyl radical); 406
C-C: COC(C)=NCN[C]=O + [CH3] (methyl radical); 371
C-H: [CH2]OC(C)=NCNC(C)=O + [H] (hydrogen atom); 419
C-H: [CH2]C(=NCNC(C)=O)OC + [H] (hydrogen atom); 403
C-H: COC(C)=N[CH]NC(C)=O + [H] (hydrogen atom); 346
N-H: COC(C)=NC[N]C(C)=O + [H] (hydrogen atom); 455
C-H: [CH2]C(=O)NCN=C(C)OC + [H] (hydrogen atom); 412

CN=C(CCC(C)=O)C(=O)O:

C-N: [CH3] (methyl radical) + CC(=O)CCC(=[N])C(=O)O; 331
C-C: CN=[C]C(=O)O + [CH2]CC(C)=O; 392
C-C: [CH2]C(=NC)C(=O)O + [CH2]C(C)=O; 314
C-C: [CH2]CC(=NC)C(=O)O + C[C]=O (acetyl radical); 359
C-C: CN=C(CC[C]=O)C(=O)O + [CH3] (methyl radical); 360
C-C: CN=[C]CCC(C)=O + O=[C]O; 380
C-O: CN=C([C]=O)CCC(C)=O + [OH] (hydroxyl radical); 461
C-H: [CH2]N=C(CCC(C)=O)C(=O)O + [H] (hydrogen atom); 360
C-H: CN=C([CH]CC(C)=O)C(=O)O + [H] (hydrogen atom); 382
C-H: CN=C(C[CH]C(C)=O)C(=O)O + [H] (hydrogen atom); 387
C-H: [CH2]C(=O)CCC(=NC)C(=O)O + [H] (hydrogen atom); 404

C[Si](C)(C)c1nn[nH]n1:

C-Si: [CH3] (methyl radical) + C[Si](C)c1nn[nH]n1; 387
C-Si: C[Si](C)C + [c]1nn[nH]n1; 480
C-H: [CH2][Si](C)(C)c1nn[nH]n1 + [H] (hydrogen atom); 425
N-H: C[Si](C)(C)C1=N[N]N=N1 + [H] (hydrogen atom); 464

CCCC(=N)OCCCl:

C-C: [CH3] (methyl radical) + [CH2]CC(=N)OCCCl; 378
C-C: [CH2]C (ethyl radical) + [CH2]C(=N)OCCCl; 349
C-C: [CH2]CC + N=[C]OCCCl; 398
C-O: CCC[C]=N + [O]CCCl; 410
C-O: CCCC(=N)[O] + [CH2]CCl; 331
C-C: [CH2]OC(=N)CCC + [CH2]Cl; 367
C-Cl: [CH2]COC(=N)CCC + [Cl] (chlorine atom); 355
C-H: [CH2]CCC(=N)OCCCl + [H] (hydrogen atom); 427
C-H: C[CH]CC(=N)OCCCl + [H] (hydrogen atom); 416
C-H: CC[CH]C(=N)OCCCl + [H] (hydrogen atom); 391
N-H: CCCC(=[N])OCCCl + [H] (hydrogen atom); 412
C-H: CCCC(=N)O[CH]CCl + [H] (hydrogen atom); 400
C-H: CCCC(=N)OC[CH]Cl + [H] (hydrogen atom); 409

Cc1ncnn1C(=O)O:

C-C: [CH3] (methyl radical) + O=C(O)n1[c]ncn1; 484
C-N: CC1=NC=N[N]1 + O=[C]O; 412
C-O: Cc1ncnn1[C]=O + [OH] (hydroxyl radical); 474
C-H: [CH2]c1ncnn1C(=O)O + [H] (hydrogen atom); 388
C-H: Cc1n[c]nn1C(=O)O + [H] (hydrogen atom); 498
O-H: Cc1ncnn1C([O])=O + [H] (hydrogen atom); 479

ON=Cc1nccc2ccccc12:

N-O: [OH] (hydroxyl radical) + [N]=Cc1nccc2ccccc12; 256
C-C: [CH]=NO + [c]1nccc2ccccc12; 438
O-H: [O]N=Cc1nccc2ccccc12 + [H] (hydrogen atom); 351
C-H: ON=[C]c1nccc2ccccc12 + [H] (hydrogen atom); 432
C-H: ON=Cc1n[c]cc2ccccc12 + [H] (hydrogen atom); 455
C-H: ON=Cc1nc[c]c2ccccc12 + [H] (hydrogen atom); 476
C-H: ON=Cc1nccc2[c]cccc12 + [H] (hydrogen atom); 474
C-H: ON=Cc1nccc2c[c]ccc12 + [H] (hydrogen atom); 471
C-H: ON=Cc1nccc2cc[c]cc12 + [H] (hydrogen atom); 471
C-H: ON=Cc1nccc2ccc[c]c12 + [H] (hydrogen atom); 469